## Calculated proton affinities of N#CCC1C(=O)NC1Cl (isolated molecules, 298.15 K, ±2 kJ/mol)

{"ion_formed": "N#CCC1C(=[OH+])NC1Cl", "atom": "O", "proton_affinity_kj_per_mol": 821.4}
{"ion_formed": "[NH+]#CCC1C(=O)NC1Cl", "atom": "N", "proton_affinity_kj_per_mol": 791.4}